Reaction enthalpies from bond strengths, computed (gas phase, 298.15 K, bond dissociation enthalpies in kJ/mol, machine-learned potential, ±2 kJ/mol):

O=C(O)C(O)(O)CC(F)F + hydrogen fluoride, F → O=C(O)C(O)(O)CF + FCF: ΔH 80 kJ/mol
  broken: C-C in O=C(O)C(O)(O)CC(F)F 405, F-H in hydrogen fluoride, F 570
  formed: C-F in O=C(O)C(O)(O)CF 470, C-H in FCF 425

NC=CC=O + hydrogen peroxide, OO → water, O + NC=CC(=O)O: ΔH -363 kJ/mol
  broken: H-C in NC=CC=O 384, O-O in hydrogen peroxide, OO 210
  formed: H-O in water, O 496, C-O in NC=CC(=O)O 461

O=C(O)C(O)C(=O)OCCO + hydrogen chloride, Cl → O=C(O)C(O)C(=O)OCCCl + water, O: ΔH -16 kJ/mol
  broken: C-O in O=C(O)C(O)C(=O)OCCO 400, Cl-H in hydrogen chloride, Cl 431
  formed: C-Cl in O=C(O)C(O)C(=O)OCCCl 351, O-H in water, O 496

ClCOc1ccccc1 + bromine, BrBr → ClCOc1ccc(Br)cc1 + hydrogen bromide, Br: ΔH -42 kJ/mol
  broken: C-H in ClCOc1ccccc1 476, Br-Br in bromine, BrBr 192
  formed: C-Br in ClCOc1ccc(Br)cc1 345, H-Br in hydrogen bromide, Br 365

COC(=O)CNC(=O)CO[N+](=O)[O-] + methane, C → CNC(=O)CO[N+](=O)[O-] + methyl acetate, COC(C)=O: ΔH 11 kJ/mol
  broken: N-C in COC(=O)CNC(=O)CO[N+](=O)[O-] 391, C-H in methane, C 438
  formed: N-C in CNC(=O)CO[N+](=O)[O-] 406, C-H in methyl acetate, COC(C)=O 412